**Calculated conformers (gas phase, atoms numbered as in the SMILES, hydrogens last, from a machine-learned potential, ±0.1 kcal/mol)**

C1CC[C@H]2CSCC[C@H]2OC1

| conformer | shape | relative energy (kcal/mol) |
| --- | --- | --- |
| 1 | C3 on C4 equatorial; O10 on C9 axial | 0.00 |
| 2 | differs in other angles | 3.39 |
| 3 | differs in other angles | 3.56 |
| 4 | differs in other angles | 5.41 |
| 5 | differs in other angles | 6.49 |

C1CC[C@H]2CSCC[C@@H]2OC1

| conformer | shape | relative energy (kcal/mol) |
| --- | --- | --- |
| 1 | C3 on C4 equatorial; O10 on C9 equatorial | 0.00 |
| 2 | differs in other angles | 3.39 |

C=C[C@H]1C[C@H](O)C[C@H](OC(F)(F)F)N[C@H]1SC

| conformer | shape | relative energy (kcal/mol) |
| --- | --- | --- |
| 1 | C1-C2-C3-C4 10°; C4-C5-O6-H25 179°; C7-C8-O9-C10 144°; C8-O9-C10-F11 54°; N14-C15-S16-C17 -74° | 0.00 |
| 2 | C1-C2-C3-C4 -126°; C4-C5-O6-H25 -56°; C7-C8-O9-C10 144°; C8-O9-C10-F11 53°; N14-C15-S16-C17 -79° | 2.02 |
| 3 | C1-C2-C3-C4 98°; C4-C5-O6-H25 55°; C7-C8-O9-C10 146°; C8-O9-C10-F11 -66°; N14-C15-S16-C17 58° | 2.12 |
| 4 | C1-C2-C3-C4 14°; C4-C5-O6-H25 -58°; C7-C8-O9-C10 146°; C8-O9-C10-F11 -66°; N14-C15-S16-C17 -158° | 2.87 |
| 5 | C1-C2-C3-C4 102°; C4-C5-O6-H25 -173°; C7-C8-O9-C10 60°; C8-O9-C10-F11 37°; N14-C15-S16-C17 -178° | 4.48 |

C=C[C@H]1C[C@@H](O)C[C@H](OC(F)(F)F)N[C@H]1SC

| conformer | shape | relative energy (kcal/mol) |
| --- | --- | --- |
| 1 | C1-C2-C3-C4 113°; C4-C5-O6-H25 56°; C7-C8-O9-C10 130°; C8-O9-C10-F11 54°; N14-C15-S16-C17 -78° | 0.00 |
| 2 | C1-C2-C3-C4 122°; C4-C5-O6-H25 57°; C7-C8-O9-C10 143°; C8-O9-C10-F11 -65°; N14-C15-S16-C17 -63° | 0.56 |
| 3 | C1-C2-C3-C4 -7°; C4-C5-O6-H25 -56°; C7-C8-O9-C10 142°; C8-O9-C10-F11 -65°; N14-C15-S16-C17 -61° | 1.81 |
| 4 | C1-C2-C3-C4 121°; C4-C5-O6-H25 57°; C7-C8-O9-C10 139°; C8-O9-C10-F11 54°; N14-C15-S16-C17 -65° | 2.52 |
| 5 | C1-C2-C3-C4 2°; C4-C5-O6-H25 -56°; C7-C8-O9-C10 139°; C8-O9-C10-F11 -66°; N14-C15-S16-C17 -62° | 2.64 |

COc1ccc(Cc2ccccc2)s1

| conformer | shape | relative energy (kcal/mol) |
| --- | --- | --- |
| 1 | C1-O2-C3-C4 -1°; C5-C6-C7-C8 114°; C6-C7-C8-C9 -39° | 0.00 |
| 2 | C1-O2-C3-C4 1°; C5-C6-C7-C8 -2°; C6-C7-C8-C9 -86° | 0.01 |
| 3 | C1-O2-C3-C4 1°; C5-C6-C7-C8 -2°; C6-C7-C8-C9 -81° | 0.06 |
| 4 | C1-O2-C3-C4 0°; C5-C6-C7-C8 123°; C6-C7-C8-C9 109° | 0.08 |
| 5 | C1-O2-C3-C4 -178°; C5-C6-C7-C8 -118°; C6-C7-C8-C9 53° | 0.77 |

CC(=O)NCc1nnsc1N

| conformer | shape | relative energy (kcal/mol) |
| --- | --- | --- |
| 1 | C1-C2-N4-C5 177°; C2-N4-C5-C6 -82°; N4-C5-C6-N7 -91°; S9-C10-N11-H18 16°; hydrogen bond N11-H···O3 1.91 Å | 0.00 |
| 2 | C1-C2-N4-C5 178°; C2-N4-C5-C6 -82°; N4-C5-C6-N7 -89°; S9-C10-N11-H18 15°; hydrogen bond N11-H···O3 1.92 Å | 0.01 |
| 3 | C1-C2-N4-C5 -178°; C2-N4-C5-C6 81°; N4-C5-C6-N7 90°; S9-C10-N11-H18 -149°; hydrogen bond N11-H···O3 1.92 Å | 0.38 |
| 4 | C1-C2-N4-C5 -179°; C2-N4-C5-C6 -163°; N4-C5-C6-N7 -22°; S9-C10-N11-H18 30° | 6.53 |